Computed conformers (isolated molecules, atoms numbered as in the SMILES, hydrogens last, ±0.1 kcal/mol)

C[C@H]1C=CCCC1

conformer: shape; ΔE (kcal/mol)
1: differs in other angles; 0.00
2: differs in other angles; 0.59

19
C[C@H]1C=CCCC1 conformer 1, 0.00 kcal/mol
C -1.2384 -0.5782 1.8977
C -0.1412 0.0272 1.0288
C 0.7352 -1.0517 0.4527
C 1.1668 -1.0678 -0.8108
C 0.8735 0.0262 -1.7968
C 0.3357 1.2731 -1.1037
C -0.7281 0.8917 -0.0830
H -1.8682 -1.2415 1.3034
H -0.8168 -1.1601 2.7173
H -1.8712 0.2002 2.3240
H 0.4798 0.6651 1.6692
H 1.0071 -1.8665 1.1152
H 1.7638 -1.9041 -1.1545
H 1.7788 0.2616 -2.3595
H 0.1471 -0.3340 -2.5320
H 1.1555 1.7834 -0.5915
H -0.0663 1.9699 -1.8395
H -1.1934 1.7799 0.3478
H -1.5197 0.3255 -0.5848

19
C[C@H]1C=CCCC1 conformer 2, 0.59 kcal/mol
C 0.2573 2.0910 -0.2338
C -0.6634 0.9373 0.1663
C -1.0223 0.1016 -1.0314
C -0.6084 -1.1541 -1.2183
C 0.2970 -1.8760 -0.2622
C 0.9688 -0.9100 0.7067
C -0.0545 0.0693 1.2698
H -0.1871 2.6867 -1.0310
H 1.2139 1.7161 -0.5972
H 0.4458 2.7472 0.6164
H -1.5882 1.3787 0.5497
H -1.6506 0.5687 -1.7820
H -0.9307 -1.6890 -2.1037
H 1.0481 -2.4346 -0.8238
H -0.2800 -2.6221 0.2935
H 1.7507 -0.3592 0.1791
H 1.4566 -1.4585 1.5129
H 0.3972 0.7071 2.0316
H -0.8503 -0.4999 1.7576

N[C@H]1CC[C@H](C2CCC2)C1=O

conformer: shape | ΔE (kcal/mol)
1: H12-N1-C2-C3 -152°; C4-C5-C6-C7 66° | 0.00
2: H12-N1-C2-C3 89°; C4-C5-C6-C7 -56° | 0.16
3: H12-N1-C2-C3 -58°; C4-C5-C6-C7 66° | 0.22
4: H12-N1-C2-C3 -58°; C4-C5-C6-C7 -178° | 0.30
5: H12-N1-C2-C3 -58°; C4-C5-C6-C7 -57° | 0.38

N[C@H]1CC[C@@H](C2CCC2)C1=O

1: H12-N1-C2-C3 -153°; C4-C5-C6-C7 -71° | 0.00
2: H12-N1-C2-C3 -58°; C4-C5-C6-C7 -71° | 0.28
3: H12-N1-C2-C3 -159°; C4-C5-C6-C7 178° | 0.45
4: H12-N1-C2-C3 -56°; C4-C5-C6-C7 44° | 0.48
5: H12-N1-C2-C3 -170°; C4-C5-C6-C7 -66° | 0.85

CP(C)[C@]12CC[C@]1(C(F)(F)F)C[C@H](C(C)(C)C)C2

1: C1-P2-C4-C5 27°; C6-C7-C8-F9 39°; C12-C13-C14-C15 53° | 0.00
2: C1-P2-C4-C5 24°; C6-C7-C8-F9 -129°; C12-C13-C14-C15 -66° | 0.17
3: C1-P2-C4-C5 -82°; C6-C7-C8-F9 -12°; C12-C13-C14-C15 -61° | 4.79

CP(C)[C@]12CC[C@]1(C(F)(F)F)C[C@@H](C(C)(C)C)C2

1: C1-P2-C4-C5 -72°; C6-C7-C8-F9 -76°; C12-C13-C14-C15 64° | 0.00
2: C1-P2-C4-C5 -179°; C6-C7-C8-F9 165°; C12-C13-C14-C15 -175° | 1.27
3: C1-P2-C4-C5 -5°; C6-C7-C8-F9 -79°; C12-C13-C14-C15 64° | 3.05

CP(C)[C@]12CC[C@@]1(C(F)(F)F)C[C@H](C(C)(C)C)C2

1: C1-P2-C4-C5 -172°; C6-C7-C8-F9 -166°; C12-C13-C14-C15 60° | 0.00
2: C1-P2-C4-C5 -72°; C6-C7-C8-F9 70°; C12-C13-C14-C15 179° | 0.32